**Bonds broken and formed (calculated, isolated molecules, 298.15 K, bond dissociation enthalpies in kJ/mol, ±3 kJ/mol)**

CC(=O)Oc1cc(-c2ccccc2)oc1CN + hydrogen, [H][H] → acetaldehyde, CC=O + NCc1oc(-c2ccccc2)cc1O: ΔH 8 kJ/mol
  broken: C-O in CC(=O)Oc1cc(-c2ccccc2)oc1CN 287, H-H in hydrogen, [H][H] 435
  formed: C-H in acetaldehyde, CC=O 373, O-H in NCc1oc(-c2ccccc2)cc1O 341

CS(=O)(=O)CCC(Cl)c1ccccc1 + methane, C → chloromethane, CCl + CS(=O)(=O)CCCc1ccccc1: ΔH 23 kJ/mol
  broken: Cl-C in CS(=O)(=O)CCC(Cl)c1ccccc1 304, C-H in methane, C 438
  formed: Cl-C in chloromethane, CCl 350, C-H in CS(=O)(=O)CCCc1ccccc1 369